Molecules relaxed and distorted, calculated positions (Å). Atoms in the order of the SMILES, hydrogens last

# O=[N+]([O-])NC(=S)Nc1cccs1

Relaxed:
O1: at (1.196, -2.765, 0.371)
N2: at (0.345, -3.124, 1.177)
O3: at (0.279, -4.210, 1.711)
N4: at (-0.639, -2.238, 1.535)
C5: at (-0.886, -0.923, 1.102)
S6: at (-2.212, -0.188, 1.746)
N7: at (-0.015, -0.422, 0.226)
C8: at (-0.018, 0.842, -0.366)
C9: at (0.934, 1.218, -1.277)
C10: at (0.735, 2.542, -1.741)
C11: at (-0.358, 3.128, -1.171)
S12: at (-1.166, 2.093, -0.066)
H13: at (-1.295, -2.632, 2.192)
H14: at (0.737, -1.043, -0.051)
H15: at (1.737, 0.570, -1.592)
H16: at (1.371, 3.032, -2.460)
H17: at (-0.744, 4.120, -1.338)

1.887 eV higher:
O1: at (1.196, -2.765, 0.371)
N2: at (0.345, -3.124, 1.177)
O3: at (0.279, -4.210, 1.711)
N4: at (-0.639, -2.238, 1.535)
C5: at (-0.886, -0.923, 1.102)
S6: at (-2.610, 0.032, 1.939)
N7: at (-0.015, -0.422, 0.226)
C8: at (-0.018, 0.842, -0.366)
C9: at (0.934, 1.218, -1.277)
C10: at (0.735, 2.542, -1.741)
C11: at (-0.358, 3.128, -1.171)
S12: at (-1.166, 2.093, -0.066)
H13: at (-1.295, -2.632, 2.192)
H14: at (0.737, -1.043, -0.051)
H15: at (1.737, 0.570, -1.592)
H16: at (1.371, 3.032, -2.460)
H17: at (-0.744, 4.120, -1.338)

# C/C(=C/C(F)(F)F)C(C)C

Relaxed:
C1: at (-0.223, 1.807, 0.803)
C2: at (0.250, 0.656, -0.037)
C3: at (1.276, 0.844, -0.875)
C4: at (1.858, -0.203, -1.767)
F5: at (2.897, 0.295, -2.449)
F6: at (2.312, -1.275, -1.095)
F7: at (0.986, -0.669, -2.676)
C8: at (-0.463, -0.665, 0.124)
C9: at (-1.968, -0.513, -0.094)
C10: at (-0.173, -1.275, 1.496)
H11: at (-1.249, 2.075, 0.551)
H12: at (-0.209, 1.548, 1.862)
H13: at (0.405, 2.682, 0.656)
H14: at (1.764, 1.805, -0.952)
H15: at (-0.090, -1.356, -0.630)
H16: at (-2.184, -0.053, -1.057)
H17: at (-2.446, -1.491, -0.069)
H18: at (-2.423, 0.096, 0.687)
H19: at (-0.567, -0.652, 2.298)
H20: at (0.897, -1.402, 1.649)
H21: at (-0.648, -2.253, 1.574)

0.822 eV higher:
C1: at (-0.249, 1.782, 0.806)
C2: at (0.267, 0.713, -0.065)
C3: at (1.286, 0.822, -0.810)
C4: at (1.855, -0.163, -1.782)
F5: at (2.918, 0.261, -2.442)
F6: at (2.279, -1.315, -1.108)
F7: at (1.007, -0.683, -2.721)
C8: at (-0.394, -0.680, 0.117)
C9: at (-2.006, -0.442, -0.088)
C10: at (-0.166, -1.282, 1.497)
H11: at (-1.244, 2.029, 0.524)
H12: at (-0.280, 1.528, 1.875)
H13: at (0.383, 2.757, 0.688)
H14: at (1.760, 1.831, -0.921)
H15: at (-0.074, -1.345, -0.658)
H16: at (-2.219, -0.088, -1.070)
H17: at (-2.496, -1.448, -0.060)
H18: at (-2.426, 0.157, 0.679)
H19: at (-0.536, -0.624, 2.243)
H20: at (0.874, -1.401, 1.659)
H21: at (-0.720, -2.227, 1.604)